## Calculated reaction enthalpies from bond strengths (gas phase, 298.15 K, bond dissociation enthalpies in kJ/mol, ±2 kJ/mol)

NS(=O)(=O)C1CCCC1 + Cl → NS(=O)(=O)C1(Cl)CCCC1 + [H][H]; broken C-H in NS(=O)(=O)C1CCCC1 403, Cl-H in Cl 431; formed C-Cl in NS(=O)(=O)C1(Cl)CCCC1 330, H-H in [H][H] 435; ΔH 834 - 765 = 69 kJ/mol